A relaxed molecule, calculated positions (Å). Atoms in no particular order

19
C5H6F6O2
F 2.901 -1.788 -0.568
O 0.731 -1.340 -0.762
H -1.718 0.611 1.968
H -0.526 0.683 -1.532
F 1.499 -3.312 -1.167
F -1.436 2.802 -0.354
C -1.706 0.000 0.117
H 1.708 0.439 -0.367
C 1.655 -2.245 -0.407
C -0.337 2.114 -0.024
F 1.544 -2.616 0.871
H -2.584 0.587 -0.156
C -0.448 0.666 -0.444
H -1.796 -0.980 -0.342
O -1.645 -0.228 1.511
F 0.702 2.724 -0.603
H 0.829 -0.273 1.014
F -0.178 2.246 1.305
C 0.810 -0.091 -0.058

Bonds of each atom but hydrogen, with their lengths:
F1: C9 1.337
O2: C9 1.341, C19 1.436
F5: C9 1.319
F6: C10 1.338
C7: H12 1.091, C13 1.530, H14 1.086, O15 1.414
C9: F1 1.337, O2 1.341, F5 1.319, F11 1.335
C10: F6 1.338, C13 1.512, F16 1.337, F18 1.345
F11: C9 1.335
C13: H4 1.091, C7 1.530, C10 1.512, C19 1.518
O15: H3 0.958, C7 1.414
F16: C10 1.337
F18: C10 1.345
C19: O2 1.436, H8 1.088, C13 1.518, H17 1.088

C13 [C@H]: H4, C19, C10 anticlockwise seen from C7

SMILES: OC[C@H](COC(F)(F)F)C(F)(F)F

Atoms in the order of the SMILES: O15, C7, C13, C19, O2, C9, F1, F11, F5, C10, F6, F18, F16